# Bond dissociation enthalpy by substituent (calculated, gas phase, 298.15 K, from a machine-learned potential, ±0.02 eV)

{"substituent": "tert-butyl", "molecule": "C#CCNC(=O)C(N)C(C)(C)C", "product": "C#CC[NH] + CC(C)(C)C(N)[C]=O", "bond_dissociation_enthalpy_ev": 4.204}
{"substituent": "H", "molecule": "C#CCNC(=O)CN", "product": "C#CC[NH] + NC[C]=O", "bond_dissociation_enthalpy_ev": 4.224}
{"substituent": "ethyl", "molecule": "C#CCNC(=O)C(N)CC", "product": "C#CC[NH] + CCC(N)[C]=O", "bond_dissociation_enthalpy_ev": 4.239}
{"substituent": "methyl", "molecule": "C#CCNC(=O)C(C)N", "product": "C#CC[NH] + CC(N)[C]=O", "bond_dissociation_enthalpy_ev": 4.246}
{"substituent": "vinyl", "molecule": "C#CCNC(=O)C(N)C=C", "product": "C#CC[NH] + C=CC(N)[C]=O", "bond_dissociation_enthalpy_ev": 4.252}
{"substituent": "isopropyl", "molecule": "C#CCNC(=O)C(N)C(C)C", "product": "C#CC[NH] + CC(C)C(N)[C]=O", "bond_dissociation_enthalpy_ev": 4.255}
{"substituent": "fluoro", "molecule": "C#CCNC(=O)C(N)F", "product": "C#CC[NH] + NC(F)[C]=O", "bond_dissociation_enthalpy_ev": 4.279}
{"substituent": "cyclopropyl", "molecule": "C#CCNC(=O)C(N)C1CC1", "product": "C#CC[NH] + NC([C]=O)C1CC1", "bond_dissociation_enthalpy_ev": 4.283}
{"substituent": "ethynyl", "molecule": "C#CCNC(=O)C(N)C#C", "product": "C#CC[NH] + C#CC(N)[C]=O", "bond_dissociation_enthalpy_ev": 4.285}
{"substituent": "methoxy", "molecule": "C#CCNC(=O)C(N)OC", "product": "C#CC[NH] + COC(N)[C]=O", "bond_dissociation_enthalpy_ev": 4.289}
{"substituent": "benzyl", "molecule": "C#CCNC(=O)C(N)Cc1ccccc1", "product": "C#CC[NH] + NC([C]=O)Cc1ccccc1", "bond_dissociation_enthalpy_ev": 4.290}
{"substituent": "trifluoromethyl", "molecule": "C#CCNC(=O)C(N)C(F)(F)F", "product": "C#CC[NH] + NC([C]=O)C(F)(F)F", "bond_dissociation_enthalpy_ev": 4.294}
{"substituent": "phenyl", "molecule": "C#CCNC(=O)C(N)c1ccccc1", "product": "C#CC[NH] + NC([C]=O)c1ccccc1", "bond_dissociation_enthalpy_ev": 4.295}
{"substituent": "methylthio", "molecule": "C#CCNC(=O)C(N)SC", "product": "C#CC[NH] + CSC(N)[C]=O", "bond_dissociation_enthalpy_ev": 4.304}
{"substituent": "methoxycarbonyl", "molecule": "C#CCNC(=O)C(N)C(=O)OC", "product": "C#CC[NH] + COC(=O)C(N)[C]=O", "bond_dissociation_enthalpy_ev": 4.305}
{"substituent": "aminomethyl", "molecule": "C#CCNC(=O)C(N)CN", "product": "C#CC[NH] + NCC(N)[C]=O", "bond_dissociation_enthalpy_ev": 4.310}
{"substituent": "mercapto", "molecule": "C#CCNC(=O)C(N)S", "product": "C#CC[NH] + NC(S)[C]=O", "bond_dissociation_enthalpy_ev": 4.313}
{"substituent": "hydroxymethyl", "molecule": "C#CCNC(=O)C(N)CO", "product": "C#CC[NH] + NC([C]=O)CO", "bond_dissociation_enthalpy_ev": 4.317}
{"substituent": "chloro", "molecule": "C#CCNC(=O)C(N)Cl", "product": "C#CC[NH] + NC(Cl)[C]=O", "bond_dissociation_enthalpy_ev": 4.319}
{"substituent": "amino", "molecule": "C#CCNC(=O)C(N)N", "product": "C#CC[NH] + NC(N)[C]=O", "bond_dissociation_enthalpy_ev": 4.322}
{"substituent": "bromo", "molecule": "C#CCNC(=O)C(N)Br", "product": "C#CC[NH] + NC(Br)[C]=O", "bond_dissociation_enthalpy_ev": 4.331}
{"substituent": "cyano", "molecule": "C#CCNC(=O)C(N)C#N", "product": "C#CC[NH] + N#CC(N)[C]=O", "bond_dissociation_enthalpy_ev": 4.340}
{"substituent": "dimethylamino", "molecule": "C#CCNC(=O)C(N)N(C)C", "product": "C#CC[NH] + CN(C)C(N)[C]=O", "bond_dissociation_enthalpy_ev": 4.349}
{"substituent": "acetoxy", "molecule": "C#CCNC(=O)C(N)OC(C)=O", "product": "C#CC[NH] + CC(=O)OC(N)[C]=O", "bond_dissociation_enthalpy_ev": 4.381}
{"substituent": "formyl", "molecule": "C#CCNC(=O)C(N)C=O", "product": "C#CC[NH] + NC([C]=O)C=O", "bond_dissociation_enthalpy_ev": 4.404}
{"substituent": "nitro", "molecule": "C#CCNC(=O)C(N)[N+](=O)[O-]", "product": "C#CC[NH] + NC([C]=O)[N+](=O)[O-]", "bond_dissociation_enthalpy_ev": 4.412}
{"substituent": "acetyl", "molecule": "C#CCNC(=O)C(N)C(C)=O", "product": "C#CC[NH] + CC(=O)C(N)[C]=O", "bond_dissociation_enthalpy_ev": 4.416}
{"substituent": "hydroxy", "molecule": "C#CCNC(=O)C(N)O", "product": "C#CC[NH] + NC(O)[C]=O", "bond_dissociation_enthalpy_ev": 4.462}
{"substituent": "methylsulfonyl", "molecule": "C#CCNC(=O)C(N)S(C)(=O)=O", "product": "C#CC[NH] + CS(=O)(=O)C(N)[C]=O", "bond_dissociation_enthalpy_ev": 4.465}
{"substituent": "carboxy", "molecule": "C#CCNC(=O)C(N)C(=O)O", "product": "C#CC[NH] + NC([C]=O)C(=O)O", "bond_dissociation_enthalpy_ev": 4.489}
{"substituent": "acetamido", "molecule": "C#CCNC(=O)C(N)NC(C)=O", "product": "C#CC[NH] + CC(=O)NC(N)[C]=O", "bond_dissociation_enthalpy_ev": 4.499}
{"substituent": "carbamoyl", "molecule": "C#CCNC(=O)C(N)C(N)=O", "product": "C#CC[NH] + NC(=O)C(N)[C]=O", "bond_dissociation_enthalpy_ev": 4.527}

{"substituent": "vinyl", "molecule": "C=CC(CN)NC(=O)c1ccccc1", "product": "C=C[CH]CN + [NH]C(=O)c1ccccc1", "bond_dissociation_enthalpy_ev": 3.626}
{"substituent": "ethynyl", "molecule": "C#CC(CN)NC(=O)c1ccccc1", "product": "C#C[CH]CN + [NH]C(=O)c1ccccc1", "bond_dissociation_enthalpy_ev": 3.653}
{"substituent": "phenyl", "molecule": "NCC(NC(=O)c1ccccc1)c1ccccc1", "product": "NC[CH]c1ccccc1 + [NH]C(=O)c1ccccc1", "bond_dissociation_enthalpy_ev": 3.689}
{"substituent": "cyano", "molecule": "N#CC(CN)NC(=O)c1ccccc1", "product": "N#C[CH]CN + [NH]C(=O)c1ccccc1", "bond_dissociation_enthalpy_ev": 3.752}
{"substituent": "formyl", "molecule": "NCC(C=O)NC(=O)c1ccccc1", "product": "NC[CH]C=O + [NH]C(=O)c1ccccc1", "bond_dissociation_enthalpy_ev": 3.850}
{"substituent": "methylthio", "molecule": "CSC(CN)NC(=O)c1ccccc1", "product": "CS[CH]CN + [NH]C(=O)c1ccccc1", "bond_dissociation_enthalpy_ev": 3.874}
{"substituent": "acetamido", "molecule": "CC(=O)NC(CN)NC(=O)c1ccccc1", "product": "CC(=O)N[CH]CN + [NH]C(=O)c1ccccc1", "bond_dissociation_enthalpy_ev": 3.914}
{"substituent": "acetyl", "molecule": "CC(=O)C(CN)NC(=O)c1ccccc1", "product": "CC(=O)[CH]CN + [NH]C(=O)c1ccccc1", "bond_dissociation_enthalpy_ev": 3.931}
{"substituent": "methoxycarbonyl", "molecule": "COC(=O)C(CN)NC(=O)c1ccccc1", "product": "COC(=O)[CH]CN + [NH]C(=O)c1ccccc1", "bond_dissociation_enthalpy_ev": 3.951}
{"substituent": "mercapto", "molecule": "NCC(S)NC(=O)c1ccccc1", "product": "NC[CH]S + [NH]C(=O)c1ccccc1", "bond_dissociation_enthalpy_ev": 3.962}
{"substituent": "dimethylamino", "molecule": "CN(C)C(CN)NC(=O)c1ccccc1", "product": "CN(C)[CH]CN + [NH]C(=O)c1ccccc1", "bond_dissociation_enthalpy_ev": 3.968}
{"substituent": "amino", "molecule": "NCC(N)NC(=O)c1ccccc1", "product": "N[CH]CN + [NH]C(=O)c1ccccc1", "bond_dissociation_enthalpy_ev": 4.008}
{"substituent": "carboxy", "molecule": "NCC(NC(=O)c1ccccc1)C(=O)O", "product": "NC[CH]C(=O)O + [NH]C(=O)c1ccccc1", "bond_dissociation_enthalpy_ev": 4.070}
{"substituent": "cyclopropyl", "molecule": "NCC(NC(=O)c1ccccc1)C1CC1", "product": "NC[CH]C1CC1 + [NH]C(=O)c1ccccc1", "bond_dissociation_enthalpy_ev": 4.143}
{"substituent": "nitro", "molecule": "NCC(NC(=O)c1ccccc1)[N+](=O)[O-]", "product": "NC[CH][N+](=O)[O-] + [NH]C(=O)c1ccccc1", "bond_dissociation_enthalpy_ev": 4.155}
{"substituent": "carbamoyl", "molecule": "NCC(NC(=O)c1ccccc1)C(N)=O", "product": "NC[CH]C(N)=O + [NH]C(=O)c1ccccc1", "bond_dissociation_enthalpy_ev": 4.169}
{"substituent": "tert-butyl", "molecule": "CC(C)(C)C(CN)NC(=O)c1ccccc1", "product": "CC(C)(C)[CH]CN + [NH]C(=O)c1ccccc1", "bond_dissociation_enthalpy_ev": 4.175}
{"substituent": "chloro", "molecule": "NCC(Cl)NC(=O)c1ccccc1", "product": "NC[CH]Cl + [NH]C(=O)c1ccccc1", "bond_dissociation_enthalpy_ev": 4.193}
{"substituent": "H", "molecule": "NCCNC(=O)c1ccccc1", "product": "[CH2]CN + [NH]C(=O)c1ccccc1", "bond_dissociation_enthalpy_ev": 4.197}
{"substituent": "ethyl", "molecule": "CCC(CN)NC(=O)c1ccccc1", "product": "CC[CH]CN + [NH]C(=O)c1ccccc1", "bond_dissociation_enthalpy_ev": 4.213}
{"substituent": "trifluoromethyl", "molecule": "NCC(NC(=O)c1ccccc1)C(F)(F)F", "product": "NC[CH]C(F)(F)F + [NH]C(=O)c1ccccc1", "bond_dissociation_enthalpy_ev": 4.215}
{"substituent": "methyl", "molecule": "CC(CN)NC(=O)c1ccccc1", "product": "C[CH]CN + [NH]C(=O)c1ccccc1", "bond_dissociation_enthalpy_ev": 4.220}
{"substituent": "isopropyl", "molecule": "CC(C)C(CN)NC(=O)c1ccccc1", "product": "CC(C)[CH]CN + [NH]C(=O)c1ccccc1", "bond_dissociation_enthalpy_ev": 4.222}
{"substituent": "hydroxy", "molecule": "NCC(O)NC(=O)c1ccccc1", "product": "NC[CH]O + [NH]C(=O)c1ccccc1", "bond_dissociation_enthalpy_ev": 4.232}
{"substituent": "bromo", "molecule": "NCC(Br)NC(=O)c1ccccc1", "product": "NC[CH]Br + [NH]C(=O)c1ccccc1", "bond_dissociation_enthalpy_ev": 4.245}
{"substituent": "methoxy", "molecule": "COC(CN)NC(=O)c1ccccc1", "product": "CO[CH]CN + [NH]C(=O)c1ccccc1", "bond_dissociation_enthalpy_ev": 4.258}
{"substituent": "hydroxymethyl", "molecule": "NCC(CO)NC(=O)c1ccccc1", "product": "NC[CH]CO + [NH]C(=O)c1ccccc1", "bond_dissociation_enthalpy_ev": 4.300}
{"substituent": "aminomethyl", "molecule": "NCC(CN)NC(=O)c1ccccc1", "product": "NC[CH]CN + [NH]C(=O)c1ccccc1", "bond_dissociation_enthalpy_ev": 4.307}
{"substituent": "acetoxy", "molecule": "CC(=O)OC(CN)NC(=O)c1ccccc1", "product": "CC(=O)O[CH]CN + [NH]C(=O)c1ccccc1", "bond_dissociation_enthalpy_ev": 4.326}
{"substituent": "methylsulfonyl", "molecule": "CS(=O)(=O)C(CN)NC(=O)c1ccccc1", "product": "CS(=O)(=O)[CH]CN + [NH]C(=O)c1ccccc1", "bond_dissociation_enthalpy_ev": 4.391}
{"substituent": "fluoro", "molecule": "NCC(F)NC(=O)c1ccccc1", "product": "NC[CH]F + [NH]C(=O)c1ccccc1", "bond_dissociation_enthalpy_ev": 4.433}